## Computed vibrations of COC(=O)[C@@H]1CC[C@H]2OCCCC[C@@H]2C1, C12H20O3 (gas phase, harmonic)

Frequencies (harmonic, cm-1): 22, 51, 93, 100, 110, 156, 172, 208, 239, 252, 260, 290, 314, 361, 365, 378, 411, 471, 505, 535, 569, 590, 711, 763, 780, 790, 823, 866, 879, 907, 926, 956, 980, 997, 1009, 1030, 1051, 1064, 1075, 1112, 1126, 1134, 1135, 1150, 1176, 1186, 1187, 1198, 1218, 1232, 1247, 1273, 1281, 1291, 1309, 1319, 1321, 1342, 1350, 1362, 1376, 1381, 1391, 1394, 1406, 1409, 1419, 1436, 1479, 1487, 1488, 1496, 1496, 1497, 1505, 1507, 1509, 1516, 1791, 2947, 2995, 3007, 3016, 3025, 3029, 3034, 3038, 3039, 3047, 3061, 3064, 3068, 3079, 3082, 3090, 3094, 3098, 3146, 3176
Zero-point energy: 8.501 eV
Entropy at 298.15 K (vibrations below 60 cm^-1 counted as 60): 498.8 J/(mol K)
Rotational constants (GHz): 1.630, 0.278, 0.252